**Conformers, computed (gas phase, atoms numbered as in the SMILES, hydrogens last, ±0.4 kJ/mol)**

FC(F)(F)O[C@@H]1CCCCC[C@@H](CCC[C@@]2(Cl)CCCN2)N1

conformer: shape | ΔE (kJ/mol)
1: F1-C2-O5-C6 64°; C2-O5-C6-C7 -150°; C11-C12-C13-C14 65°; C12-C13-C14-C15 173°; C13-C14-C15-C16 -180° | 0.00
2: F1-C2-O5-C6 59°; C2-O5-C6-C7 -112°; C11-C12-C13-C14 -176°; C12-C13-C14-C15 71°; C13-C14-C15-C16 -152° | 13.28
3: F1-C2-O5-C6 -81°; C2-O5-C6-C7 -172°; C11-C12-C13-C14 -53°; C12-C13-C14-C15 -61°; C13-C14-C15-C16 179° | 22.87
4: F1-C2-O5-C6 -56°; C2-O5-C6-C7 -146°; C11-C12-C13-C14 -75°; C12-C13-C14-C15 173°; C13-C14-C15-C16 71° | 28.27
5: F1-C2-O5-C6 -160°; C2-O5-C6-C7 -66°; C11-C12-C13-C14 54°; C12-C13-C14-C15 74°; C13-C14-C15-C16 178° | 31.15

FC(F)(F)O[C@@H]1CCCCC[C@@H](CCC[C@]2(Cl)CCCN2)N1

1: F1-C2-O5-C6 -174°; C2-O5-C6-C7 -144°; C11-C12-C13-C14 -58°; C12-C13-C14-C15 -55°; C13-C14-C15-C16 -57°; hydrogen bond N21-H···O5 2.24 Å | 0.00
2: F1-C2-O5-C6 65°; C2-O5-C6-C7 -127°; C11-C12-C13-C14 -166°; C12-C13-C14-C15 60°; C13-C14-C15-C16 58° | 12.39
3: F1-C2-O5-C6 -55°; C2-O5-C6-C7 -144°; C11-C12-C13-C14 -59°; C12-C13-C14-C15 -169°; C13-C14-C15-C16 -177° | 19.26
4: F1-C2-O5-C6 64°; C2-O5-C6-C7 -145°; C11-C12-C13-C14 93°; C12-C13-C14-C15 -55°; C13-C14-C15-C16 173° | 19.88
5: F1-C2-O5-C6 63°; C2-O5-C6-C7 -136°; C11-C12-C13-C14 44°; C12-C13-C14-C15 53°; C13-C14-C15-C16 92° | 24.63

FC(F)(F)O[C@@H]1CCCCC[C@H](CCC[C@]2(Cl)CCCN2)N1

1: F1-C2-O5-C6 -56°; C2-O5-C6-C7 -151°; C11-C12-C13-C14 -64°; C12-C13-C14-C15 -173°; C13-C14-C15-C16 -180° | 0.00
2: F1-C2-O5-C6 -56°; C2-O5-C6-C7 -149°; C11-C12-C13-C14 55°; C12-C13-C14-C15 58°; C13-C14-C15-C16 175° | 1.38
3: F1-C2-O5-C6 62°; C2-O5-C6-C7 -149°; C11-C12-C13-C14 175°; C12-C13-C14-C15 -57°; C13-C14-C15-C16 -71° | 3.80
4: F1-C2-O5-C6 65°; C2-O5-C6-C7 -150°; C11-C12-C13-C14 174°; C12-C13-C14-C15 -176°; C13-C14-C15-C16 -179° | 8.11
5: F1-C2-O5-C6 -60°; C2-O5-C6-C7 -118°; C11-C12-C13-C14 -54°; C12-C13-C14-C15 -71°; C13-C14-C15-C16 -176° | 8.89

FC(F)(F)O[C@@H]1CCCCC[C@@H](COc2nnno2)C1

1: F1-C2-O5-C6 -179°; C2-O5-C6-C7 -127°; C11-C12-C13-O14 180°; C12-C13-O14-C15 72°; C13-O14-C15-N16 1° | 0.00
2: F1-C2-O5-C6 -178°; C2-O5-C6-C7 -131°; C11-C12-C13-O14 -174°; C12-C13-O14-C15 -178°; C13-O14-C15-N16 0° | 3.24
3: F1-C2-O5-C6 -178°; C2-O5-C6-C7 -128°; C11-C12-C13-O14 -62°; C12-C13-O14-C15 -81°; C13-O14-C15-N16 -1° | 4.93
4: F1-C2-O5-C6 159°; C2-O5-C6-C7 -166°; C11-C12-C13-O14 -62°; C12-C13-O14-C15 176°; C13-O14-C15-N16 -1° | 5.09
5: F1-C2-O5-C6 63°; C2-O5-C6-C7 -129°; C11-C12-C13-O14 -61°; C12-C13-O14-C15 177°; C13-O14-C15-N16 -2° | 6.43

FC(F)(F)O[C@@H]1CCCCC[C@H](COc2nnno2)C1

1: F1-C2-O5-C6 -61°; C2-O5-C6-C7 -117°; C11-C12-C13-O14 54°; C12-C13-O14-C15 76°; C13-O14-C15-N16 0° | 0.00
2: F1-C2-O5-C6 60°; C2-O5-C6-C7 -115°; C11-C12-C13-O14 54°; C12-C13-O14-C15 76°; C13-O14-C15-N16 2° | 8.40
3: F1-C2-O5-C6 -177°; C2-O5-C6-C7 -133°; C11-C12-C13-O14 63°; C12-C13-O14-C15 -178°; C13-O14-C15-N16 0° | 9.07
4: F1-C2-O5-C6 177°; C2-O5-C6-C7 -102°; C11-C12-C13-O14 -64°; C12-C13-O14-C15 115°; C13-O14-C15-N16 -1° | 9.16
5: F1-C2-O5-C6 -178°; C2-O5-C6-C7 -133°; C11-C12-C13-O14 175°; C12-C13-O14-C15 176°; C13-O14-C15-N16 0° | 9.38

FC(F)(F)O[C@@H]1CCCCC[C@@H]1CC[C@H]1CCS[C@@H](S)C1

1: F1-C2-O5-C6 56°; C2-O5-C6-C7 -100°; C11-C12-C13-C14 73°; C12-C13-C14-C15 -177°; C13-C14-C15-C16 -63°; C14 on C15 equatorial; S20 on C19 equatorial | 0.00
2: F1-C2-O5-C6 58°; C2-O5-C6-C7 -108°; C11-C12-C13-C14 55°; C12-C13-C14-C15 176°; C13-C14-C15-C16 170°; C14 on C15 equatorial; S20 on C19 equatorial | 2.30
3: F1-C2-O5-C6 56°; C2-O5-C6-C7 -100°; C11-C12-C13-C14 72°; C12-C13-C14-C15 180°; C13-C14-C15-C16 -64°; C14 on C15 equatorial; S20 on C19 equatorial | 6.72
4: F1-C2-O5-C6 64°; C2-O5-C6-C7 -131°; C11-C12-C13-C14 55°; C12-C13-C14-C15 58°; C13-C14-C15-C16 58°; C14 on C15 equatorial; S20 on C19 equatorial | 7.20
5: F1-C2-O5-C6 -177°; C2-O5-C6-C7 -132°; C11-C12-C13-C14 55°; C12-C13-C14-C15 57°; C13-C14-C15-C16 59°; C14 on C15 equatorial; S20 on C19 equatorial | 8.62